Computed bonds broken and formed (isolated molecules, 298.15 K, bond dissociation enthalpies in kJ/mol, from a machine-learned potential, ±2 kJ/mol)

CC(=O)N1CCC(CN)CC1=O + methane (C) -> CC(=O)N1CCC(C)CC1=O + methylamine (CN); broken C-C in CC(=O)N1CCC(CN)CC1=O 335.4, C-H in methane (C) 438.0; formed C-C in CC(=O)N1CCC(C)CC1=O 367.6, C-H in methylamine (CN) 387.8; ΔH 773.4 - 755.4 = 18.0 kJ/mol

CC(=O)N1CCC(Cl)CC1=O + chlorine (ClCl) -> hydrogen chloride (Cl) + O=C(CCl)N1CCC(Cl)CC1=O; broken H-C in CC(=O)N1CCC(Cl)CC1=O 409.1, Cl-Cl in chlorine (ClCl) 242.0; formed H-Cl in hydrogen chloride (Cl) 431.1, C-Cl in O=C(CCl)N1CCC(Cl)CC1=O 320.5; ΔH 651.1 - 751.6 = -100.5 kJ/mol

CC(=O)N1CCC(O)CC1=O + hydrogen chloride (Cl) -> CC(=O)N1CCC(Cl)CC1=O + water (O); broken C-O in CC(=O)N1CCC(O)CC1=O 392.7, Cl-H in hydrogen chloride (Cl) 431.1; formed C-Cl in CC(=O)N1CCC(Cl)CC1=O 345.7, O-H in water (O) 496.4; ΔH 823.8 - 842.1 = -18.3 kJ/mol

CC(=O)N1CCCCC1=O + chlorine (ClCl) -> acetyl chloride (CC(=O)Cl) + O=C1CCCCN1Cl; broken C-N in CC(=O)N1CCCCC1=O 398.9, Cl-Cl in chlorine (ClCl) 242.0; formed C-Cl in acetyl chloride (CC(=O)Cl) 352.4, N-Cl in O=C1CCCCN1Cl 263.9; ΔH 640.9 - 616.3 = 24.6 kJ/mol